Bonds broken and formed, calculated (isolated molecules, 298.15 K, bond dissociation enthalpies in kcal/mol, from a machine-learned potential, ±0.4 kcal/mol)

C=CCC(F)Cl + C -> C=CCC(C)Cl + F; broken C-F in C=CCC(F)Cl 112.4, C-H in C 104.7; formed C-C in C=CCC(C)Cl 89.2, F-H in F 136.3; ΔH 217.1 - 225.5 = -8.4 kcal/mol